# Electron affinities of radicals, computed (gas phase, 298.15 K, ±0.6 kcal/mol)

radical: anion, electron affinity (kcal/mol)
[CH2]C(=O)Nc1coc(C(C)(C)C)n1: [CH2-]C(=O)Nc1coc(C(C)(C)C)n1, 42.5
CC(=O)[N]c1coc(C(C)(C)C)n1: CC(=O)[N-]c1coc(C(C)(C)C)n1, 61.0